Calculated positions (Å), a relaxed molecule. Atoms in the order of the SMILES, hydrogens last

atom x y z
C1 -0.46 1.91 -1.59
C2 -0.02 1.71 -0.35
C3 0.66 0.46 0.13
O4 0.66 -0.58 -0.84
C5 -0.47 -1.32 -0.98
C6 -1.66 -1.13 -0.40
C7 -2.79 -2.07 -0.66
C8 -4.04 -1.37 -1.12
O9 -4.26 -0.19 -1.04
O10 -4.94 -2.25 -1.61
C11 2.11 0.73 0.46
C12 2.42 1.68 1.63
C13 3.60 0.75 2.01
C14 2.91 -0.37 1.20
H15 -0.38 1.15 -2.35
H16 -0.92 2.85 -1.87
H17 -0.12 2.49 0.39
H18 0.16 0.09 1.03
H19 -0.30 -2.14 -1.66
H20 -1.85 -0.27 0.23
H21 -3.07 -2.62 0.25
H22 -2.52 -2.83 -1.39
H23 -5.72 -1.73 -1.85
H24 2.63 1.04 -0.44
H25 1.63 1.64 2.39
H26 2.64 2.72 1.40
H27 4.52 1.07 1.54
H28 3.78 0.57 3.07
H29 2.25 -0.97 1.83
H30 3.53 -1.03 0.61

Bonds of each atom but hydrogen, with their lengths:
C1: C2 1.33, H15 1.08, H16 1.08
C2: C1 1.33, C3 1.50, H17 1.08
C3: C2 1.50, O4 1.42, C11 1.51, H18 1.09
O4: C3 1.42, C5 1.36
C5: O4 1.36, C6 1.34, H19 1.08
C6: C5 1.34, C7 1.49, H20 1.08
C7: C6 1.49, C8 1.50, H21 1.10, H22 1.09
C8: C7 1.50, O9 1.20, O10 1.35
O9: C8 1.20
O10: C8 1.35, H23 0.97
C11: C3 1.51, C12 1.54, C14 1.55, H24 1.08
C12: C11 1.54, C13 1.55, H25 1.10, H26 1.09
C13: C12 1.55, C14 1.54, H27 1.08, H28 1.09
C14: C11 1.55, C13 1.54, H29 1.09, H30 1.08

Double bonds: C1=C2, C5=C6, C8=O9

C3 [C@@H]: H18, O4, C11 clockwise seen from C2
C5=C6 E: O4 and C7 on opposite sides

SMILES: C=C[C@@H](O/C=C/CC(=O)O)C1CCC1